Electron affinities of radicals (computed, isolated molecules, 298.15 K, ±2 kJ/mol):

radical,anion,electron affinity (kJ/mol)
C#CC1CC(C[NH])CCC1=O,C#CC1CC(C[NH-])CCC1=O,107
C#CC1CC(CC)C[CH]C1=O,C#CC1CC(CC)C[CH-]C1=O,177
C#CC1CC(Cc2ccccc2)C[CH]C1=O,C#CC1CC(Cc2ccccc2)C[CH-]C1=O,178
C#CC1CC(C=C)C[CH]C1=O,C#CC1CC(C=C)C[CH-]C1=O,182
C#CC1CC(N(C)C)C[CH]C1=O,C#CC1CC(N(C)C)C[CH-]C1=O,184
C#CC1CC(CN)C[CH]C1=O,C#CC1CC(CN)C[CH-]C1=O,187
C#C[C]1CC(CC)CCC1=O,C#C[C-]1CC(CC)CCC1=O,189
C#CC1CC(O)C[CH]C1=O,C#CC1CC(O)C[CH-]C1=O,190
C#C[C]1CC(N(C)C)CCC1=O,C#C[C-]1CC(N(C)C)CCC1=O,192
C#C[C]1CC(C=C)CCC1=O,C#C[C-]1CC(C=C)CCC1=O,193
C#C[C]1CC(Cc2ccccc2)CCC1=O,C#C[C-]1CC(Cc2ccccc2)CCC1=O,194
C#C[C]1CC(CN)CCC1=O,C#C[C-]1CC(CN)CCC1=O,196
C#C[C]1CC(O)CCC1=O,C#C[C-]1CC(O)CCC1=O,203
C#CC1CC(C(F)(F)F)C[CH]C1=O,C#CC1CC(C(F)(F)F)C[CH-]C1=O,210
C#CC1CC(Cl)C[CH]C1=O,C#CC1CC(Cl)C[CH-]C1=O,210
C#C[C]1CC(Cl)CCC1=O,C#C[C-]1CC(Cl)CCC1=O,219
C#C[C]1CC(C(F)(F)F)CCC1=O,C#C[C-]1CC(C(F)(F)F)CCC1=O,220
C#CC1CC([O])CCC1=O,C#CC1CC([O-])CCC1=O,254
[C]#CC1CC(CN)CCC1=O,[C-]#CC1CC(CN)CCC1=O,318
[C]#CC1CC(CC)CCC1=O,[C-]#CC1CC(CC)CCC1=O,320
[C]#CC1CC(N(C)C)CCC1=O,[C-]#CC1CC(N(C)C)CCC1=O,324
[C]#CC1CC(C=C)CCC1=O,[C-]#CC1CC(C=C)CCC1=O,325
[C]#CC1CC(Cc2ccccc2)CCC1=O,[C-]#CC1CC(Cc2ccccc2)CCC1=O,327
[C]#CC1CC(O)CCC1=O,[C-]#CC1CC(O)CCC1=O,342
[C]#CC1CC(Cl)CCC1=O,[C-]#CC1CC(Cl)CCC1=O,344
[C]#CC1CC(C(F)(F)F)CCC1=O,[C-]#CC1CC(C(F)(F)F)CCC1=O,347